## Reaction enthalpies from bond strengths (computed, gas phase, 298.15 K, bond dissociation enthalpies in kcal/mol, from a machine-learned potential, ±0.6 kcal/mol)

CCC1C(=O)NC(=O)C1C(N)=O + ClCl (chlorine) → NC(=O)C1C(=O)NC(=O)C1Cl + CCCl (chloroethane)
Broken: C-C in CCC1C(=O)NC(=O)C1C(N)=O 85.9, Cl-Cl in ClCl (chlorine) 57.8
Formed: C-Cl in NC(=O)C1C(=O)NC(=O)C1Cl 75.0, C-Cl in CCCl (chloroethane) 84.7
ΔH = 143.7 - 159.7 = -16.0 kcal/mol

CN(C)C1C(=O)NC(=O)C1N + F (hydrogen fluoride) → CN(C)C1C(=O)NC(=O)C1F + N (ammonia)
Broken: C-N in CN(C)C1C(=O)NC(=O)C1N 81.7, F-H in F (hydrogen fluoride) 136.3
Formed: C-F in CN(C)C1C(=O)NC(=O)C1F 102.3, N-H in N (ammonia) 107.2
ΔH = 218.0 - 209.5 = 8.5 kcal/mol